**Computed isomers (gas phase, 298.15 K)**

**C16H19N3O3S (±1.4 kJ/mol)**

{"isomer": "Oc1cc(N[C@H](O)c2cccnc2)c([C@](O)(S)C2CCC2)cn1", "enthalpy_above_the_lowest_of_these_kj_per_mol": 3.0}
{"isomer": "Oc1cc(N[C@H](O)c2cccnc2)c([C@@](O)(S)C2CCC2)cn1", "enthalpy_above_the_lowest_of_these_kj_per_mol": 0.0}

**C6H10S (±0.7 kJ/mol)**

{"isomer": "S/C=C/CC1CC1", "enthalpy_above_the_lowest_of_these_kj_per_mol": 1.2}
{"isomer": "S/C=C\\CC1CC1", "enthalpy_above_the_lowest_of_these_kj_per_mol": 0.0}

**C15H19FN4O3 (±1.4 kJ/mol)**

{"isomer": "COc1cc(F)cn1C#CNC(=O)N[C@H]1CCN[C@@H](C(C)=O)C1", "enthalpy_above_the_lowest_of_these_kj_per_mol": 2.8}
{"isomer": "COc1cc(F)cn1C#CNC(=O)N[C@H]1CCN[C@H](C(C)=O)C1", "enthalpy_above_the_lowest_of_these_kj_per_mol": 0.0}

**C9H9NO (±0.9 kJ/mol)**

{"isomer": "C=Cc1ccccc1/C=N\\O", "enthalpy_above_the_lowest_of_these_kj_per_mol": 9.2}
{"isomer": "C=Cc1ccccc1/C=N/O", "enthalpy_above_the_lowest_of_these_kj_per_mol": 0.0}

**C17H20O5 (±1.3 kJ/mol)**

{"isomer": "CO/C(=C\\c1ccccc1C(=O)O)OC(=O)C1CCCCC1", "enthalpy_above_the_lowest_of_these_kj_per_mol": 10.6}
{"isomer": "CO/C(=C/c1ccccc1C(=O)O)OC(=O)C1CCCCC1", "enthalpy_above_the_lowest_of_these_kj_per_mol": 0.0}

**C9H11F3Si (±2 kJ/mol)**

{"isomer": "CC[SiH2]c1ccc(C(F)(F)F)cc1", "enthalpy_above_the_lowest_of_these_kj_per_mol": 26.3}
{"isomer": "C[SiH2]Cc1ccc(C(F)(F)F)cc1", "enthalpy_above_the_lowest_of_these_kj_per_mol": 0.0}